## Conformers, computed (isolated molecules, atoms numbered as in the SMILES, hydrogens last, ±0.4 kJ/mol)

### CN(C)c1cc(CCN2C[C@@H](Cl)c3c[nH]nc32)co1

conformer: shape, energy above the lowest (kJ/mol)
- 1: C1-N2-C4-C5 -141°; C5-C6-C7-C8 -73°; C6-C7-C8-N9 -57°; C7-C8-N9-C10 91°, 0.00
- 2: C1-N2-C4-C5 141°; C5-C6-C7-C8 -70°; C6-C7-C8-N9 -58°; C7-C8-N9-C10 89°, 0.33
- 3: C1-N2-C4-C5 139°; C5-C6-C7-C8 89°; C6-C7-C8-N9 -52°; C7-C8-N9-C10 91°, 0.98
- 4: C1-N2-C4-C5 -138°; C5-C6-C7-C8 88°; C6-C7-C8-N9 -54°; C7-C8-N9-C10 91°, 1.98
- 5: C1-N2-C4-C5 139°; C5-C6-C7-C8 61°; C6-C7-C8-N9 -178°; C7-C8-N9-C10 -72°, 3.42

### CN(C)c1cc(CO)cc2onnc12

- 1: C1-N2-C4-C5 -4°; C5-C6-C7-O8 -41°; C6-C7-O8-H24 -59°, 0.00
- 2: C1-N2-C4-C5 -3°; C5-C6-C7-O8 43°; C6-C7-O8-H24 59°, 0.38
- 3: C1-N2-C4-C5 142°; C5-C6-C7-O8 -175°; C6-C7-O8-H24 -178°, 3.57
- 4: C1-N2-C4-C5 145°; C5-C6-C7-O8 23°; C6-C7-O8-H24 -175°, 4.07

### CN(C)c1cc(CO)nc(NN)c1

- 1: C1-N2-C4-C5 -14°; C5-C6-C7-O8 155°; C6-C7-O8-H23 23°; N9-C10-N11-N12 -18°; C10-N11-N12-H25 86°; hydrogen bond O8-H···N9 2.03 Å, 0.00
- 2: C1-N2-C4-C5 15°; C5-C6-C7-O8 160°; C6-C7-O8-H23 19°; N9-C10-N11-N12 -18°; C10-N11-N12-H25 -27°; hydrogen bond O8-H···N9 2.01 Å, 0.15
- 3: C1-N2-C4-C5 -11°; C5-C6-C7-O8 178°; C6-C7-O8-H23 2°; N9-C10-N11-N12 159°; C10-N11-N12-H25 82°; hydrogen bond O8-H···N9 1.96 Å, 0.78
- 4: C1-N2-C4-C5 -13°; C5-C6-C7-O8 171°; C6-C7-O8-H23 8°; N9-C10-N11-N12 -159°; C10-N11-N12-H25 -146°; hydrogen bond O8-H···N9 1.97 Å, 1.50
- 5: C1-N2-C4-C5 16°; C5-C6-C7-O8 0°; C6-C7-O8-H23 -180°; N9-C10-N11-N12 16°; C10-N11-N12-H25 -89°, 7.69

### CN(C)c1cc(COc2ccc(Nc3conn3)cc2)n(C)c1

- 1: C1-N2-C4-C5 43°; C5-C6-C7-O8 -131°; C6-C7-O8-C9 66°; C7-O8-C9-C10 5°; C11-C12-N13-C14 130°, 0.00
- 2: C1-N2-C4-C5 -174°; C5-C6-C7-O8 112°; C6-C7-O8-C9 180°; C7-O8-C9-C10 -179°; C11-C12-N13-C14 48°, 0.91
- 3: C1-N2-C4-C5 -47°; C5-C6-C7-O8 111°; C6-C7-O8-C9 -179°; C7-O8-C9-C10 179°; C11-C12-N13-C14 47°, 1.42
- 4: C1-N2-C4-C5 175°; C5-C6-C7-O8 112°; C6-C7-O8-C9 179°; C7-O8-C9-C10 -179°; C11-C12-N13-C14 136°, 1.47
- 5: C1-N2-C4-C5 48°; C5-C6-C7-O8 115°; C6-C7-O8-C9 176°; C7-O8-C9-C10 -173°; C11-C12-N13-C14 -41°, 1.56

### CN(C)c1cc(CSc2cc([N+](=O)[O-])ccn2)sc1Cl

- 1: C1-N2-C4-C5 15°; C5-C6-C7-S8 101°; C6-C7-S8-C9 -76°; C7-S8-C9-C10 169°; C10-C11-N12-O13 -180°, 0.00
- 2: C1-N2-C4-C5 16°; C5-C6-C7-S8 59°; C6-C7-S8-C9 71°; C7-S8-C9-C10 -167°; C10-C11-N12-O13 180°, 2.10
- 3: C1-N2-C4-C5 16°; C5-C6-C7-S8 54°; C6-C7-S8-C9 71°; C7-S8-C9-C10 -168°; C10-C11-N12-O13 0°, 2.14
- 4: C1-N2-C4-C5 -118°; C5-C6-C7-S8 80°; C6-C7-S8-C9 177°; C7-S8-C9-C10 178°; C10-C11-N12-O13 179°, 3.90
- 5: C1-N2-C4-C5 161°; C5-C6-C7-S8 108°; C6-C7-S8-C9 -71°; C7-S8-C9-C10 165°; C10-C11-N12-O13 -177°, 6.21

### CN(C)c1cc(Cc2nnno2)nc(/C(=N\O)C(=O)O)c1

- 1: C1-N2-C4-C5 5°; C5-C6-C7-C8 -49°; C6-C7-C8-N9 95°; N13-C14-C15-N16 -2°; C15-N16-O17-H31 1°; hydrogen bond O17-H···N13 1.63 Å; hydrogen bond O20-H···N16 1.90 Å, 0.00
- 2: C1-N2-C4-C5 174°; C5-C6-C7-C8 -116°; C6-C7-C8-N9 95°; N13-C14-C15-N16 -2°; C15-N16-O17-H31 0°; hydrogen bond O17-H···N13 1.64 Å; hydrogen bond O20-H···N16 1.90 Å, 1.87
- 3: C1-N2-C4-C5 175°; C5-C6-C7-C8 51°; C6-C7-C8-N9 99°; N13-C14-C15-N16 -1°; C15-N16-O17-H31 1°; hydrogen bond O17-H···N13 1.63 Å; hydrogen bond O20-H···N16 1.90 Å, 3.74
- 4: C1-N2-C4-C5 11°; C5-C6-C7-C8 146°; C6-C7-C8-N9 119°; N13-C14-C15-N16 49°; C15-N16-O17-H31 179°; hydrogen bond O20-H···N16 1.99 Å, 32.07